Calculated electron affinities of radicals (isolated molecules, 298.15 K, ±2 kJ/mol):

radical,anion,electron affinity (kJ/mol)
[CH2]C(=O)Oc1csc(N(C)C)n1,[CH2-]C(=O)Oc1csc(N(C)C)n1,203
CSCC(C)(C)C([O])=O,CSCC(C)(C)C(=O)[O-],351